Reaction energies (computed, gas phase, 298.15 K, from a machine-learned potential, ±0.6 kcal/mol)

reaction: type, heat of reaction (kcal/mol), Gibbs energy of reaction (kcal/mol)
C=CC(O)C(O)C=O + Br = CC(Br)C(O)C(O)C=O: addition of hydrogen bromide to the C=C bond, -20.1, -9.3
C=CC(O)C(O)C=O + ClCl = C=CC(O)C(O)(Cl)C=O + Cl: chlorination of a saturated carbon, -30.9, -30.5
COC(O)C(O)C=O = COC=C(O)C=O + O: loss of water, 8.4, -2.9
COC(O)C(O)C=O + ClCl = COC(O)C(O)(Cl)C=O + Cl: chlorination of a saturated carbon, -31.2, -30.6
CP(C)C(O)C(O)C=O + ClCl = CP(C)C(O)C(O)(Cl)C=O + Cl: chlorination of a saturated carbon, -31.5, -30.6
CP(C)C(O)C(O)C=O + C#N = CP(C)C(O)C(O)C(O)C#N: addition of hydrogen cyanide to the carbonyl group, -14.2, -2.5
CSC(O)C(O)C=O + ClCl = CSC(O)(Cl)C(O)C=O + Cl: chlorination of a saturated carbon, -31.2, -30.1
CSC(O)C(O)C=O = CSC(O)C(=O)C=O + [H][H]: loss of hydrogen from the alcohol, 20.7, 11.9